# Conformers (calculated, gas phase, atoms numbered as in the SMILES, hydrogens last, ±0.1 kcal/mol)

## C=CCc1cc(S)[nH]n1

| conformer | shape | energy above the lowest (kcal/mol) |
| --- | --- | --- |
| 1 | C1-C2-C3-C4 -119°; C2-C3-C4-C5 45°; C5-C6-S7-H16 -93° | 0.00 |
| 2 | C1-C2-C3-C4 -121°; C2-C3-C4-C5 66°; C5-C6-S7-H16 -92° | 0.04 |
| 3 | C1-C2-C3-C4 2°; C2-C3-C4-C5 72°; C5-C6-S7-H16 -94° | 0.34 |
| 4 | C1-C2-C3-C4 4°; C2-C3-C4-C5 70°; C5-C6-S7-H16 95° | 0.35 |
| 5 | C1-C2-C3-C4 120°; C2-C3-C4-C5 73°; C5-C6-S7-H16 -1° | 2.88 |

## Cc1cccc(S[C@@H]2CCCN[C@@H]2C(C)(C)C)c1

| conformer | shape | energy above the lowest (kcal/mol) |
| --- | --- | --- |
| 1 | C5-C6-S7-C8 -64°; C6-S7-C8-C9 -69°; N12-C13-C14-C15 77°; S7 on C8 axial; C14 on C13 equatorial | 0.00 |
| 2 | C5-C6-S7-C8 -65°; C6-S7-C8-C9 -71°; N12-C13-C14-C15 -44°; S7 on C8 axial; C14 on C13 equatorial | 0.04 |
| 3 | C5-C6-S7-C8 116°; C6-S7-C8-C9 -66°; N12-C13-C14-C15 75°; S7 on C8 axial; C14 on C13 equatorial | 0.07 |
| 4 | C5-C6-S7-C8 82°; C6-S7-C8-C9 46°; N12-C13-C14-C15 -168°; S7 on C8 axial; C14 on C13 equatorial | 2.76 |
| 5 | C5-C6-S7-C8 -150°; C6-S7-C8-C9 -168°; N12-C13-C14-C15 -92°; S7 on C8 equatorial; C14 on C13 axial | 5.90 |

## C#C[C@@H](/C=C/O)OC=C

| conformer | shape | energy above the lowest (kcal/mol) |
| --- | --- | --- |
| 1 | C2-C3-C4-C5 3°; C4-C5-O6-H14 -2°; C2-C3-O7-C8 74°; C3-O7-C8-C9 -5° | 0.00 |
| 2 | C2-C3-C4-C5 3°; C4-C5-O6-H14 -180°; C2-C3-O7-C8 74°; C3-O7-C8-C9 -5° | 0.93 |
| 3 | C2-C3-C4-C5 2°; C4-C5-O6-H14 -1°; C2-C3-O7-C8 -62°; C3-O7-C8-C9 -174° | 0.99 |
| 4 | C2-C3-C4-C5 125°; C4-C5-O6-H14 0°; C2-C3-O7-C8 73°; C3-O7-C8-C9 -4° | 1.19 |
| 5 | C2-C3-C4-C5 0°; C4-C5-O6-H14 -1°; C2-C3-O7-C8 157°; C3-O7-C8-C9 1° | 1.27 |

## CO[C@@H]1C[N@]1Cl

| conformer | shape | energy above the lowest (kcal/mol) |
| --- | --- | --- |
| 1 | C1-O2-C3-C4 157° | 0.00 |
| 2 | C1-O2-C3-C4 -88° | 3.04 |